# Geometry and vibrations of c1cc2ccc(/N=N/c3nnns3)nc2cn1, C9H5N7S (computed, isolated molecules, Å, at the energy minimum)

22
c1cc2ccc(/N=N/c3nnns3)nc2cn1
C -0.9300 1.2992 -1.5524
N 2.7279 -4.6544 3.1369
N 1.4348 -2.9296 3.7184
H -0.1514 2.8924 1.3540
N 2.1611 -4.0091 4.0900
N 0.1559 0.4815 0.4718
C -1.5678 3.6087 -1.5059
C -0.4279 1.4748 -0.2445
C -0.1771 -0.9690 -1.4336
C -1.5181 2.4189 -2.1818
C -0.7884 0.0237 -2.1473
H -1.9171 2.3359 -3.1831
N 0.7804 -1.7114 1.8090
C 1.4656 -2.7753 2.4219
H -2.0063 4.4846 -1.9628
N -1.0838 3.7911 -0.2453
S 2.4040 -3.9694 1.6442
C -0.5382 2.7603 0.3510
H -1.1487 -0.1480 -3.1523
N 0.8907 -1.7648 0.5640
C 0.2541 -0.6814 -0.1167
H -0.0198 -1.9586 -1.8354

Frequencies (harmonic, cm-1): 22, 47, 59, 108, 138, 171, 182, 283, 298, 355, 394, 412, 487, 503, 517, 530, 555, 602, 623, 651, 664, 700, 720, 736, 796, 806, 818, 836, 871, 929, 950, 958, 992, 1000, 1002, 1054, 1062, 1139, 1175, 1220, 1235, 1246, 1258, 1290, 1325, 1374, 1411, 1452, 1461, 1471, 1523, 1537, 1603, 1634, 1656, 3179, 3186, 3193, 3203, 3218
Zero-point energy: 3.894 eV
Entropy at 298.15 K (vibrations below 60 cm^-1 counted as 60): 475.0 J/(mol K)
Rotational constants (GHz): 1.614, 0.174, 0.159